Binding of pairs of molecules, calculated (isolated molecules, best geometry found, against the relaxed molecules far apart, ±0.1 kcal/mol)

pair                                       binding energy (kcal/mol)
C=CC[C@@H](O)Cl with furan, c1ccoc1        5.5
NCCCl with chloromethane, CCl              4.2
methylammonium, C[NH3+] with fluorine, FF  2.8

22
C=CC[C@@H](O)Cl and c1ccoc1, binding energy 5.5 kcal/mol
C -0.574 1.739 0.421
C 0.684 1.477 0.072
C 1.813 1.370 1.048
C 2.333 -0.050 1.217
O 1.401 -0.945 1.675
Cl 3.049 -0.608 -0.376
H -1.362 1.788 -0.317
H -0.846 1.911 1.455
H 0.925 1.309 -0.971
H 1.482 1.697 2.036
H 2.648 2.001 0.740
H 3.173 -0.081 1.902
H 0.622 -0.930 1.102
C -1.639 -1.017 -2.121
C -2.701 -0.942 -1.160
C -2.156 -1.287 0.030
O -0.833 -1.577 -0.118
C -0.536 -1.402 -1.437
H -1.693 -0.815 -3.175
H -3.727 -0.674 -1.335
H -2.549 -1.381 1.025
H 0.487 -1.584 -1.711

15
NCCCl and CCl, binding energy 4.2 kcal/mol
N 0.194 -0.305 -1.133
C -0.944 -0.556 -0.266
C -0.986 -1.929 0.381
Cl -1.088 -3.216 -0.859
H 0.196 -0.975 -1.891
H 1.055 -0.443 -0.616
H -0.934 0.179 0.542
H -1.858 -0.402 -0.839
H -1.857 -2.042 1.021
H -0.084 -2.122 0.955
C 1.215 2.475 0.441
Cl 1.724 1.190 1.571
H 0.516 3.119 0.961
H 2.098 3.029 0.148
H 0.751 1.997 -0.415

10
C[NH3+] and FF, binding energy 2.8 kcal/mol
C -0.725 -0.821 -0.193
N 0.647 -0.274 -0.461
H -1.424 -0.313 -0.846
H -0.966 -0.630 0.845
H -0.713 -1.885 -0.396
H 0.921 -0.417 -1.432
H 1.347 -0.725 0.126
H 0.680 0.728 -0.269
F 0.285 1.868 1.933
F -0.052 2.467 0.693